**Enthalpies of isomers of C6H7F3O3 (computed, gas phase, 298.15 K, from a machine-learned potential, ±0.9 kJ/mol)**

isomer: enthalpy above the lowest of these (kJ/mol)
- CO[C@@H]1C[C@@H](C(F)(F)F)OC1=O: 0
- CO[C@@H]1C[C@H](C(F)(F)F)OC1=O: 3